**Proton affinities of CCC(=O)Br (calculated, gas phase, 298.15 K, ±1.7 kJ/mol)**

| ion formed | atom | proton affinity (kJ/mol) |
| --- | --- | --- |
| CCC(=[OH+])Br | O | 748.9 |